# Bond lengths and angles (calculated, gas phase, atoms numbered as in the SMILES, hydrogens last)

## O[C@@H](C1CCCCC1)[C@@H]1CCN1

bond: length (Å)
O1-C2: 1.417
C2-C3: 1.532
C3-C4: 1.528
C4-C5: 1.524
C5-C6: 1.523
C6-C7: 1.523
C7-C8: 1.526
C2-C9: 1.520
C9-C10: 1.541
C10-C11: 1.539
C11-N12: 1.484
C8-C3: 1.530
N12-C9: 1.488
O1-H13: 0.968
C2-H14: 1.095
C3-H15: 1.099
C4-H16: 1.096
C4-H17: 1.088
C5-H18: 1.091
C5-H19: 1.095
C6-H20: 1.094
C6-H21: 1.091
C7-H22: 1.094
C7-H23: 1.091
C8-H24: 1.096
C8-H25: 1.091
C9-H26: 1.092
C10-H27: 1.087
C10-H28: 1.085
C11-H29: 1.092
C11-H30: 1.088
N12-H31: 1.011

angle: value (degrees)
O1-C2-C3: 111.1
O1-C2-C9: 108.4
C3-C2-C9: 113.0
C2-C3-C4: 110.5
C2-C3-C8: 112.4
C4-C3-C8: 109.8
C3-C4-C5: 112.0
C4-C5-C6: 111.2
C5-C6-C7: 110.5
C6-C7-C8: 111.5
C7-C8-C3: 111.9
C2-C9-C10: 118.3
C2-C9-N12: 112.1
C10-C9-N12: 88.7

## O[C@@H](C1CCCCC1)[C@H]1CCN1

bond: length (Å)
O1-C2: 1.427
C2-C3: 1.530
C3-C4: 1.531
C4-C5: 1.525
C5-C6: 1.523
C6-C7: 1.522
C7-C8: 1.526
C2-C9: 1.518
C9-C10: 1.545
C10-C11: 1.539
C11-N12: 1.487
C8-C3: 1.530
N12-C9: 1.485
O1-H13: 0.958
C2-H14: 1.101
C3-H15: 1.096
C4-H16: 1.096
C4-H17: 1.093
C5-H18: 1.091
C5-H19: 1.094
C6-H20: 1.091
C6-H21: 1.094
C7-H22: 1.094
C7-H23: 1.091
C8-H24: 1.090
C8-H25: 1.096
C9-H26: 1.089
C10-H27: 1.086
C10-H28: 1.087
C11-H29: 1.089
C11-H30: 1.088
N12-H31: 1.012

angle: value (degrees)
O1-C2-C3: 111.5
O1-C2-C9: 106.5
C3-C2-C9: 113.6
C2-C3-C4: 110.8
C2-C3-C8: 112.2
C4-C3-C8: 109.8
C3-C4-C5: 112.3
C4-C5-C6: 111.1
C5-C6-C7: 110.4
C6-C7-C8: 111.5
C7-C8-C3: 112.0
C2-C9-C10: 115.8
C2-C9-N12: 114.9
C10-C9-N12: 89.9

## C=C(C)c1ccc(SC)s1

bond: length (Å)
C1=C2: 1.340
C2-C3: 1.502
C2-C4: 1.464
C4:C5: 1.375
C5:C6: 1.418
C6:C7: 1.369
C7-S8: 1.746
S8-C9: 1.809
C7:S10: 1.727
S10:C4: 1.726
C1-H11: 1.082
C1-H12: 1.080
C3-H13: 1.091
C3-H14: 1.087
C3-H15: 1.090
C5-H16: 1.079
C6-H17: 1.079
C9-H18: 1.088
C9-H19: 1.086
C9-H20: 1.086

angle: value (degrees)
C1-C2-C3: 121.4
C1-C2-C4: 122.4
C3-C2-C4: 116.2
C2-C4-C5: 127.0
C2-C4-S10: 122.6
C5-C4-S10: 110.4
C4-C5-C6: 113.4
C5-C6-C7: 112.7
C6-C7-S8: 127.5
C6-C7-S10: 111.0
S8-C7-S10: 121.5
C7-S8-C9: 100.3
C7-S10-C4: 92.5